# Calculated reaction enthalpies from bond strengths (gas phase, 298.15 K, bond dissociation enthalpies in kJ/mol, from a machine-learned potential, ±2 kJ/mol)

C#Cc1nc(-c2ccccc2)c[nH]1 + BrBr (bromine) → Brc1ccccc1 (bromobenzene) + C#Cc1nc(Br)c[nH]1
Broken: C-C in C#Cc1nc(-c2ccccc2)c[nH]1 522, Br-Br in BrBr (bromine) 192
Formed: C-Br in Brc1ccccc1 (bromobenzene) 343, C-Br in C#Cc1nc(Br)c[nH]1 354
ΔH = 714 - 697 = 17 kJ/mol

C#Cc1nc(C#N)c[nH]1 + C (methane) → Cc1nc(C#N)c[nH]1 + C#C (acetylene)
Broken: C-C in C#Cc1nc(C#N)c[nH]1 599, C-H in C (methane) 438
Formed: C-C in Cc1nc(C#N)c[nH]1 467, C-H in C#C (acetylene) 557
ΔH = 1037 - 1024 = 13 kJ/mol